Enthalpies of isomers, calculated (isolated molecules, 298.15 K, machine-learned potential, ±0.01 eV)

**C12H17N5S**

isomer,enthalpy above the lowest of these (eV)
C[C@H](c1nnsc1N(C)C)[C@H]1Cc2c[nH]cc2N1,0.037
C[C@H](c1nnsc1N(C)C)[C@@H]1Cc2c[nH]cc2N1,0.000

**C8H15NO**

isomer,enthalpy above the lowest of these (eV)
CN(C)/C=C(\CO)C1CC1,0.000
CN(C)/C=C(/CO)C1CC1,0.037

**C8H12NO2P**

isomer,enthalpy above the lowest of these (eV)
C#CCCC(=O)O/N=C/P(C)C,0.000
C#CCCC(=O)O/N=C\P(C)C,0.012